## Calculated geometry and vibrations (gas phase, Å, at the energy minimum)

### COC(=O)n1ccc(Cl)c1F, C6H5ClFNO2

Harmonic vibrations (cm^-1): 50, 72, 131, 143, 166, 225, 244, 291, 308, 356, 403, 490, 591, 633, 665, 714, 730, 778, 830, 875, 964, 1025, 1067, 1177, 1190, 1207, 1225, 1262, 1365, 1399, 1473, 1487, 1499, 1509, 1554, 1678, 1814, 3074, 3161, 3193, 3272, 3301
Zero-point energy: 284.7 kJ/mol
Entropy at 298.15 K (vibrations below 60 cm^-1 counted as 60): 422.7 J/(mol K)
Rotational constants (GHz): 2.300, 0.572, 0.459

16
COC(=O)n1ccc(Cl)c1F
C -1.157 -2.369 1.564
O -0.267 -1.421 0.955
C -0.887 -0.449 0.301
O -2.075 -0.311 0.194
N 0.026 0.439 -0.279
C -0.394 1.538 -1.024
C 0.702 2.205 -1.469
C 1.854 1.503 -0.990
Cl 3.491 1.905 -1.256
C 1.411 0.440 -0.273
F 2.105 -0.481 0.353
H -0.511 -3.096 2.040
H -1.778 -2.837 0.807
H -1.787 -1.872 2.295
H -1.445 1.713 -1.147
H 0.713 3.095 -2.070

### O=C(O[C@@]1(O)Cc2oncc2S1)c1ccccc1, C12H9NO4S

Harmonic vibrations (cm^-1): 20, 33, 52, 103, 116, 164, 195, 220, 234, 289, 308, 340, 359, 409, 418, 439, 457, 499, 536, 554, 618, 624, 626, 646, 656, 698, 710, 730, 771, 819, 855, 867, 873, 887, 888, 955, 961, 997, 1002, 1017, 1018, 1023, 1046, 1099, 1110, 1125, 1169, 1177, 1191, 1195, 1209, 1294, 1324, 1340, 1342, 1352, 1391, 1427, 1471, 1487, 1509, 1530, 1633, 1641, 1652, 1752, 3072, 3135, 3187, 3199, 3207, 3215, 3221, 3260, 3686
Zero-point energy: 512.2 kJ/mol
Entropy at 298.15 K (vibrations below 60 cm^-1 counted as 60): 503.5 J/(mol K)
Rotational constants (GHz): 0.729, 0.236, 0.205

27
O=C(O[C@@]1(O)Cc2oncc2S1)c1ccccc1
O -0.721 2.225 0.663
C -0.448 1.047 0.747
O 0.702 0.528 0.275
C 1.533 1.410 -0.505
O 1.875 2.536 0.184
C 2.790 0.592 -0.835
C 2.460 -0.072 -2.115
O 3.052 -1.101 -2.724
N 2.377 -1.316 -3.936
C 1.422 -0.416 -3.992
C 1.433 0.412 -2.843
S 0.615 1.771 -2.106
C -1.322 0.032 1.374
C -1.014 -1.328 1.336
C -1.880 -2.243 1.921
C -3.044 -1.803 2.542
C -3.348 -0.445 2.581
C -2.489 0.474 1.995
H 1.046 2.960 0.452
H 2.996 -0.091 -0.014
H 3.625 1.284 -0.946
H 0.774 -0.406 -4.852
H -0.111 -1.660 0.846
H -1.648 -3.298 1.889
H -3.716 -2.518 2.994
H -4.254 -0.106 3.063
H -2.706 1.532 2.007

### CC(C)[C@@H](O)/C=C/C(=O)CN, C8H15NO2

Harmonic vibrations (cm^-1): 31, 53, 63, 84, 120, 127, 190, 212, 226, 246, 264, 280, 288, 296, 334, 396, 467, 543, 576, 651, 739, 783, 862, 903, 916, 928, 940, 962, 976, 998, 1016, 1049, 1088, 1130, 1169, 1173, 1190, 1209, 1250, 1292, 1313, 1333, 1368, 1386, 1393, 1394, 1404, 1408, 1426, 1462, 1494, 1502, 1510, 1522, 1679, 1689, 1759, 2980, 3028, 3030, 3037, 3044, 3068, 3110, 3119, 3124, 3128, 3155, 3175, 3507, 3581, 3840
Zero-point energy: 592.1 kJ/mol
Entropy at 298.15 K (vibrations below 60 cm^-1 counted as 60): 484.6 J/(mol K)
Rotational constants (GHz): 2.728, 0.413, 0.408

26
CC(C)[C@@H](O)/C=C/C(=O)CN
C -1.969 1.103 -2.954
C -0.803 0.638 -2.091
C -0.610 -0.870 -2.199
C -1.008 1.082 -0.637
O -2.148 0.405 -0.134
C 0.219 0.849 0.186
C 0.318 -0.020 1.195
C 1.591 -0.187 1.940
O 2.572 0.498 1.732
C 1.599 -1.289 2.987
N 2.831 -1.457 3.723
H -1.804 0.833 -3.996
H -2.895 0.636 -2.622
H -2.094 2.185 -2.900
H 0.108 1.136 -2.436
H 0.241 -1.211 -1.611
H -0.439 -1.149 -3.238
H -1.498 -1.391 -1.847
H -1.195 2.163 -0.653
H -2.359 0.773 0.726
H 1.097 1.433 -0.071
H -0.523 -0.642 1.475
H 1.339 -2.223 2.481
H 0.777 -1.094 3.681
H 3.590 -1.608 3.071
H 3.059 -0.590 4.192

### CC(C)[C@@H](O)/C=C\C(=O)CN, C8H15NO2

Harmonic vibrations (cm^-1): 33, 61, 81, 92, 127, 167, 192, 212, 232, 241, 290, 321, 342, 384, 392, 466, 494, 547, 592, 599, 721, 763, 841, 889, 921, 934, 936, 959, 976, 1008, 1043, 1087, 1092, 1138, 1162, 1174, 1180, 1204, 1240, 1284, 1329, 1354, 1375, 1379, 1394, 1406, 1419, 1432, 1455, 1462, 1496, 1497, 1512, 1522, 1664, 1679, 1737, 2992, 3022, 3030, 3032, 3034, 3072, 3100, 3104, 3115, 3145, 3146, 3170, 3508, 3583, 3746
Zero-point energy: 594.1 kJ/mol
Entropy at 298.15 K (vibrations below 60 cm^-1 counted as 60): 471.7 J/(mol K)
Rotational constants (GHz): 2.411, 0.492, 0.457

26
CC(C)[C@@H](O)/C=C\C(=O)CN
C -3.054 -0.700 1.256
C -2.241 0.402 0.591
C -1.926 1.508 1.591
C -0.957 -0.157 -0.006
O -1.292 -1.220 -0.883
C -0.185 0.903 -0.756
C 1.087 0.803 -1.170
C 1.948 -0.375 -0.943
O 1.508 -1.484 -0.686
C 3.444 -0.140 -1.067
N 4.288 -1.288 -0.832
H -3.299 -1.487 0.549
H -3.978 -0.296 1.668
H -2.487 -1.144 2.077
H -2.826 0.820 -0.236
H -2.846 1.919 2.005
H -1.365 2.330 1.146
H -1.337 1.112 2.420
H -0.333 -0.539 0.812
H -0.455 -1.663 -1.066
H -0.719 1.816 -0.997
H 1.543 1.635 -1.693
H 3.714 0.666 -0.381
H 3.627 0.255 -2.070
H 4.002 -2.045 -1.439
H 4.138 -1.630 0.108